**Proton affinities (computed, isolated molecules, 298.15 K, machine-learned potential, ±0.5 kcal/mol)**

CC(C)c1ccc(C(=O)O)nn1

| ion formed | atom | proton affinity (kcal/mol) |
| --- | --- | --- |
| CC(C)c1ccc(C(=O)O)[nH+]n1 | N | 219.1 |
| CC(C)c1ccc(C(=O)O)n[nH+]1 | N | 218.3 |
| CC(C)c1ccc(C(O)=[OH+])nn1 | O | 199.5 |

CC(C)c1ccc(C(C)(C)C)nn1

| ion formed | atom | proton affinity (kcal/mol) |
| --- | --- | --- |
| CC(C)c1ccc(C(C)(C)C)[nH+]n1 | N | 232.7 |
| CC(C)c1ccc(C(C)(C)C)n[nH+]1 | N | 231.8 |

CC(C)c1ccc(C(C)C)nn1

| ion formed | atom | proton affinity (kcal/mol) |
| --- | --- | --- |
| CC(C)c1ccc(C(C)C)[nH+]n1 | N | 231.2 |